Calculated torsional profiles (isolated molecules, the rest relaxed at each angle, atoms numbered as in the SMILES, hydrogens last, machine-learned potential, ±0.004 eV):

**CC#C/C(C)=C/OC**

| C4-C6-O7-C8 angle (degrees) | relative energy (eV) |
| --- | --- |
| 0 | 0.206 |
| 60 | 0.191 |
| 120 | 0.072 |
| 180 | 0.000 |
| 240 | 0.072 |
| 300 | 0.191 |

**COC(C)=S**

| C1-O2-C3-C4 angle (degrees) | relative energy (eV) |
| --- | --- |
| 0 | 0.343 |
| 60 | 0.528 |
| 120 | 0.416 |
| 180 | 0.000 |
| 240 | 0.416 |
| 300 | 0.528 |

**O=C(O)CBr**

| O1-C2-C4-Br5 angle (degrees) | relative energy (eV) |
| --- | --- |
| 0 | 0.018 |
| 60 | 0.035 |
| 120 | 0.006 |
| 180 | 0.046 |
| 240 | 0.006 |
| 300 | 0.035 |

**O=[N+]([O-])[C@@H]1CC=CCC1**

| O1-N2-C4-C5 angle (degrees) | relative energy (eV) |
| --- | --- |
| 0 | 0.024 |
| 60 | 0.000 |
| 120 | 0.019 |
| 180 | 0.024 |
| 240 | 0.000 |
| 300 | 0.018 |